Reaction enthalpies from bond strengths, calculated (isolated molecules, 298.15 K, bond dissociation enthalpies in kcal/mol, ±0.6 kcal/mol)

BCCCl + CCl -> CBCCCl + Cl
Broken: B-H in BCCCl 104.2, C-Cl in CCl 83.6
Formed: B-C in CBCCCl 104.7, H-Cl in Cl 103.0
ΔH = 187.8 - 207.7 = -19.9 kcal/mol

c1ccc(-c2coc(C3CC3)n2)cc1 + BrBr -> Brc1coc(C2CC2)n1 + Brc1ccccc1
Broken: C-C in c1ccc(-c2coc(C3CC3)n2)cc1 125.9, Br-Br in BrBr 46.0
Formed: C-Br in Brc1coc(C2CC2)n1 85.4, C-Br in Brc1ccccc1 82.1
ΔH = 171.9 - 167.5 = 4.4 kcal/mol

CC(=O)Oc1ccc2nc(O)[nH]c2c1 + Br -> CBr + O=COc1ccc2nc(O)[nH]c2c1
Broken: C-C in CC(=O)Oc1ccc2nc(O)[nH]c2c1 93.0, Br-H in Br 87.2
Formed: C-Br in CBr 70.2, C-H in O=COc1ccc2nc(O)[nH]c2c1 97.6
ΔH = 180.2 - 167.8 = 12.4 kcal/mol

NC(=O)CNC(=O)NCCO + [H][H] -> CNC(=O)NCCO + NC=O
Broken: C-C in NC(=O)CNC(=O)NCCO 82.2, H-H in [H][H] 104.1
Formed: C-H in CNC(=O)NCCO 93.7, C-H in NC=O 93.8
ΔH = 186.3 - 187.5 = -1.2 kcal/mol